Effects of one substituent, computed (gas phase, 298.15 K, from a machine-learned potential, ±1.9 kJ/mol)

Bond dissociation enthalpy

substituent,molecule,product,bond dissociation enthalpy (kJ/mol)
hydroxy,ON1CCN(O)CC1,ON1[CH]CN(O)CC1 + [H],403
carbamoyl,NC(=O)N1CCN(O)CC1,NC(=O)N1[CH]CN(O)CC1 + [H],391
methoxy,CON1CCN(O)CC1,CON1[CH]CN(O)CC1 + [H],402
methylsulfonyl,CS(=O)(=O)N1CCN(O)CC1,CS(=O)(=O)N1[CH]CN(O)CC1 + [H],402
H,ON1CCNCC1,ON1C[CH]NCC1 + [H],388

Proton affinity

substituent,molecule,product,proton affinity (kJ/mol)
benzyl,CC(=O)COC(=O)C(N)Cc1ccccc1,CC(=O)COC(=O)C([NH3+])Cc1ccccc1,957
carboxy,CC(=O)COC(=O)C(N)C(=O)O,CC(=O)COC(=O)C([NH3+])C(=O)O,924
methylthio,CSC(N)C(=O)OCC(C)=O,CSC([NH3+])C(=O)OCC(C)=O,926
acetoxy,CC(=O)COC(=O)C(N)OC(C)=O,CC(=O)COC(=O)C([NH3+])OC(C)=O,924
mercapto,CC(=O)COC(=O)C(N)S,CC(=O)COC(=O)C([NH3+])S,916

substituent,molecule,product,proton affinity (kJ/mol)
fluoromethyl,OCCC(O)CF,OCCC([OH2+])CF,850
hydroxy,OCCC(O)O,OCCC(O)[OH2+],845
trimethylsilyl,C[Si](C)(C)C(O)CCO,C[Si](C)(C)C([OH2+])CCO,884
H,OCCCO,OCCC[OH2+],854
2-oxopropyl,CC(=O)CC(O)CCO,CC(=O)CC([OH2+])CCO,902